# Conformers of C=C(C)[C@H]1C(=O)N[C@@H]1c1ccc(C#N)cc1 (computed, gas phase, atoms numbered as in the SMILES, hydrogens last, ±0.1 kcal/mol)

conformer: shape | relative energy (kcal/mol)
- 1: C1-C2-C4-C5 142°; N7-C8-C9-C10 157° | 0.00
- 2: C1-C2-C4-C5 9°; N7-C8-C9-C10 -32° | 0.14